Conformers of FC(F)(F)c1ccc(CC=C=C[SiH3])cc1 (calculated, gas phase, atoms numbered as in the SMILES, hydrogens last, ±0.4 kJ/mol)

conformer: shape, energy above the lowest (kJ/mol)
1: F1-C2-C5-C6 -44°; C7-C8-C9-C10 125°; C8-C9-C10-C11 119°, 0.00
2: F1-C2-C5-C6 -40°; C7-C8-C9-C10 112°; C8-C9-C10-C11 116°, 0.16
3: F1-C2-C5-C6 91°; C7-C8-C9-C10 56°; C8-C9-C10-C11 -118°, 1.20
4: F1-C2-C5-C6 -144°; C7-C8-C9-C10 97°; C8-C9-C10-C11 116°, 1.61
5: F1-C2-C5-C6 -135°; C7-C8-C9-C10 77°; C8-C9-C10-C11 -120°, 1.70